**Heats of reaction, calculated (isolated molecules, 298.15 K, ±0.03 eV)**

| reaction | type | reaction enthalpy (eV) | ΔG (eV) |
| --- | --- | --- | --- |
| CNC(=O)c1cc(N)[nH]n1 + O (water) ⇌ Nc1cc(C(=O)O)n[nH]1 + CN (methylamine) | reverse of the condensation of the acid with methylamine | 0.405 | 0.400 |
| Cc1cc(N)[nH]n1 + O=CO (formic acid) ⇌ Nc1cc(C(=O)O)n[nH]1 + C (methane) | reverse of the exchange of groups with methane | -0.363 | -0.248 |
| Nc1[nH]nc(C(=O)O)c1[N+](=O)[O-] + O (water) ⇌ Nc1cc(C(=O)O)n[nH]1 + O[N+](=O)[O-] (nitric acid) | reverse of the nitration of the aromatic ring with nitric acid | 1.136 | 1.036 |
| Nc1ccn[nH]1 + O=C=O (carbon dioxide) ⇌ Nc1cc(C(=O)O)n[nH]1 | reverse of the loss of carbon dioxide | 0.170 | 0.643 |
| COC(=O)c1cc(N)[nH]n1 + O (water) ⇌ Nc1cc(C(=O)O)n[nH]1 + CO (methanol) | reverse of the esterification with methanol | 0.156 | 0.117 |
| Nc1[nH]nc(C(=O)O)c1Cl + Cl (hydrogen chloride) ⇌ Nc1cc(C(=O)O)n[nH]1 + ClCl (chlorine) | reverse of the chlorination of the aromatic ring | 1.064 | 1.043 |
| Nc1[nH]nc(F)c1Cl + Cl (hydrogen chloride) ⇌ Nc1cc(F)n[nH]1 + ClCl (chlorine) | reverse of the chlorination of the aromatic ring | 1.094 | 1.075 |
| Nc1[nH]nc(F)c1[N+](=O)[O-] + O (water) ⇌ Nc1cc(F)n[nH]1 + O[N+](=O)[O-] (nitric acid) | reverse of the nitration of the aromatic ring with nitric acid | 1.276 | 1.191 |
| Nc1[nH]nc(S)c1[N+](=O)[O-] + O (water) ⇌ Nc1cc(S)n[nH]1 + O[N+](=O)[O-] (nitric acid) | reverse of the nitration of the aromatic ring with nitric acid | 1.459 | 1.352 |
| Nc1[nH]nc(S)c1Cl + Cl (hydrogen chloride) ⇌ Nc1cc(S)n[nH]1 + ClCl (chlorine) | reverse of the chlorination of the aromatic ring | 1.171 | 1.159 |
| O=C(O)c1n[nH]c(C(=O)O)c1Cl + Cl (hydrogen chloride) ⇌ O=C(O)c1cc(C(=O)O)[nH]n1 + ClCl (chlorine) | reverse of the chlorination of the aromatic ring | 0.940 | 0.918 |
| CNC(=O)c1cc(C(=O)O)n[nH]1 + O (water) ⇌ O=C(O)c1cc(C(=O)O)[nH]n1 + CN (methylamine) | reverse of the condensation of the acid with methylamine | 0.388 | 0.375 |
| CNC(=O)c1cc(C(=O)O)[nH]n1 + O (water) ⇌ O=C(O)c1cc(C(=O)O)[nH]n1 + CN (methylamine) | reverse of the condensation of the acid with methylamine | 0.456 | 0.443 |
| O=C(O)c1ccn[nH]1 + O=C=O (carbon dioxide) ⇌ O=C(O)c1cc(C(=O)O)[nH]n1 | reverse of the loss of carbon dioxide | 0.268 | 0.733 |
| COC(=O)c1cc(C(=O)O)n[nH]1 + O (water) ⇌ O=C(O)c1cc(C(=O)O)[nH]n1 + CO (methanol) | reverse of the esterification with methanol | 0.243 | 0.196 |
| Cc1cc(C(=O)O)n[nH]1 + O=CO (formic acid) ⇌ O=C(O)c1cc(C(=O)O)[nH]n1 + C (methane) | reverse of the exchange of groups with methane | -0.315 | -0.197 |
| COC(=O)c1cc(C(=O)O)[nH]n1 + O (water) ⇌ O=C(O)c1cc(C(=O)O)[nH]n1 + CO (methanol) | reverse of the esterification with methanol | 0.209 | 0.164 |
| O=C(O)c1cc[nH]n1 + O=C=O (carbon dioxide) ⇌ O=C(O)c1cc(C(=O)O)[nH]n1 | reverse of the loss of carbon dioxide | 0.216 | 0.675 |